Effects of one substituent, calculated (gas phase)

Length of the C-C bond

| substituent | molecule | length of the C-C bond (Å) |
| --- | --- | --- |
| methyl | CCNC(=O)CC(C)=O | 1.525 |
| dimethylamino | CC(=O)CC(=O)NCN(C)C | 1.526 |
| chloro | CC(=O)CC(=O)NCCl | 1.521 |
| bromo | CC(=O)CC(=O)NCBr | 1.521 |
| carbamoyl | CC(=O)CC(=O)NCC(N)=O | 1.519 |
| hydroxy | CC(=O)CC(=O)NCO | 1.519 |
| formyl | CC(=O)CC(=O)NCC=O | 1.521 |
| fluoro | CC(=O)CC(=O)NCF | 1.522 |
| benzyl | CC(=O)CC(=O)NCCc1ccccc1 | 1.528 |
| phenyl | CC(=O)CC(=O)NCc1ccccc1 | 1.525 |
| 4-cyanophenyl | CC(=O)CC(=O)NCc1ccc(C#N)cc1 | 1.522 |
| cyano | CC(=O)CC(=O)NCC#N | 1.520 |
| vinyl | C=CCNC(=O)CC(C)=O | 1.526 |
| methylsulfonyl | CC(=O)CC(=O)NCS(C)(=O)=O | 1.519 |
| hydroxymethyl | CC(=O)CC(=O)NCCO | 1.520 |
| ethynyl | C#CCNC(=O)CC(C)=O | 1.522 |
| methoxy | COCNC(=O)CC(C)=O | 1.526 |
| acetyl | CC(=O)CNC(=O)CC(C)=O | 1.521 |
| 2-thienyl | CC(=O)CC(=O)NCc1cccs1 | 1.523 |
| nitro | CC(=O)CC(=O)NC[N+](=O)[O-] | 1.518 |
| aminomethyl | CC(=O)CC(=O)NCCN | 1.522 |
| amino | CC(=O)CC(=O)NCN | 1.523 |
| mercapto | CC(=O)CC(=O)NCS | 1.521 |
| isopropyl | CC(=O)CC(=O)NCC(C)C | 1.526 |
| 2-hydroxyethyl | CC(=O)CC(=O)NCCCO | 1.521 |
| methoxycarbonyl | COC(=O)CNC(=O)CC(C)=O | 1.522 |
| carboxy | CC(=O)CC(=O)NCC(=O)O | 1.515 |
| methylthio | CSCNC(=O)CC(C)=O | 1.526 |
| ethyl | CCCNC(=O)CC(C)=O | 1.526 |
| trifluoromethyl | CC(=O)CC(=O)NCC(F)(F)F | 1.521 |
| cyclopropyl | CC(=O)CC(=O)NCC1CC1 | 1.524 |
| tert-butyl | CC(=O)CC(=O)NCC(C)(C)C | 1.530 |
| H | CNC(=O)CC(C)=O | 1.524 |
| acetoxy | CC(=O)CC(=O)NCOC(C)=O | 1.521 |

| substituent | molecule | length of the C-C bond (Å) |
| --- | --- | --- |
| bromo | FC(F)(F)OCCBr | 1.506 |
| vinyl | C=CCCOC(F)(F)F | 1.514 |
| trimethylsilyl | C[Si](C)(C)CCOC(F)(F)F | 1.505 |
| H | CCOC(F)(F)F | 1.505 |
| carboxy | O=C(O)CCOC(F)(F)F | 1.509 |
| methyl | CCCOC(F)(F)F | 1.509 |
| acetoxy | CC(=O)OCCOC(F)(F)F | 1.504 |

Length of the C=O bond

| substituent | molecule | length of the C=O bond (Å) |
| --- | --- | --- |
| fluoromethyl | N#CNC(=O)NCF | 1.205 |
| difluoromethyl | N#CNC(=O)NC(F)F | 1.205 |
| acetamido | CC(=O)NNC(=O)NC#N | 1.201 |
| H | N#CNC(N)=O | 1.207 |
| mercapto | N#CNC(=O)NS | 1.201 |
| dihydroxyboryl | N#CNC(=O)NB(O)O | 1.216 |